Computed positions (Å), relaxed molecules. Atoms in the order of the SMILES, hydrogens last

**C#CCCC(=O)O[C@@H](C=C)S(C)(=O)=O**

Bonds of each atom but hydrogen, with their lengths:
C1: C2 1.205, H15 1.061
C2: C1 1.205, C3 1.461
C3: C2 1.461, C4 1.525, H16 1.089, H17 1.089
C4: C3 1.525, C5 1.500, H18 1.090, H19 1.090
C5: C4 1.500, O6 1.197, O7 1.367
O6: C5 1.197
O7: C5 1.367, C8 1.413
C8: O7 1.413, C9 1.492, S11 1.812, H20 1.093
C9: C8 1.492, C10 1.330, H21 1.083
C10: C9 1.330, H22 1.081, H23 1.080
S11: C8 1.812, C12 1.764, O13 1.433, O14 1.432
C12: S11 1.764, H24 1.087, H25 1.085, H26 1.085
O13: S11 1.433
O14: S11 1.432

Angles: C1–C2–C3 178°, C2–C3–C4 111°, C3–C4–C5 112°, C4–C5–O6 126°, C4–C5–O7 110°, O6–C5–O7 124°, C5–O7–C8 116°, O7–C8–C9 112°, O7–C8–S11 107°, C9–C8–S11 112°, C8–C9–C10 124°, C8–S11–C12 104°, C8–S11–O13 106°, C8–S11–O14 107°, C12–S11–O13 109°, C12–S11–O14 108°, O13–S11–O14 121°

atom x y z
C1 4.933 -1.099 2.018
C2 4.230 -0.637 1.155
C3 3.345 -0.093 0.128
C4 1.884 -0.387 0.452
C5 0.963 0.166 -0.595
O6 1.281 0.809 -1.553
O7 -0.328 -0.183 -0.310
C8 -1.327 0.419 -1.107
C9 -2.354 -0.566 -1.554
C10 -2.309 -1.865 -1.274
S11 -2.059 1.753 -0.123
C12 -2.777 0.916 1.254
O13 -3.103 2.322 -0.922
O14 -0.979 2.561 0.359
H15 5.564 -1.498 2.772
H16 3.600 -0.518 -0.842
H17 3.491 0.983 0.044
H18 1.601 0.054 1.408
H19 1.707 -1.459 0.539
H20 -0.878 0.953 -1.948
H21 -3.162 -0.140 -2.136
H22 -1.501 -2.289 -0.695
H23 -3.078 -2.530 -1.637
H24 -3.175 1.702 1.891
H25 -1.999 0.362 1.769
H26 -3.570 0.263 0.904

**O=NOC/C=C\Cc1ccccc1**

Bonds of each atom but hydrogen, with their lengths:
O1: N2 1.174
N2: O1 1.174, O3 1.410
O3: N2 1.410, C4 1.444
C4: O3 1.444, C5 1.492, H14 1.087, H15 1.088
C5: C4 1.492, C6 1.336, H16 1.083
C6: C5 1.336, C7 1.501, H17 1.085
C7: C6 1.501, C8 1.510, H18 1.092, H19 1.088
C8: C7 1.510, C9 1.393, C13 1.395
C9: C8 1.393, C10 1.392, H20 1.082
C10: C9 1.392, C11 1.389, H21 1.081
C11: C10 1.389, C12 1.392, H22 1.081
C12: C11 1.392, C13 1.389, H23 1.081
C13: C8 1.395, C12 1.389, H24 1.082

Angles: O1–N2–O3 111°, N2–O3–C4 109°, O3–C4–C5 111°, C4–C5–C6 126°, C5–C6–C7 128°, C6–C7–C8 111°, C7–C8–C9 121°, C7–C8–C13 120°, C9–C8–C13 119°, C8–C9–C10 121°, C9–C10–C11 120°, C10–C11–C12 120°, C11–C12–C13 120°, C8–C13–C12 121°

atom x y z
O1 -3.239 1.541 2.203
N2 -2.868 0.921 1.278
O3 -3.550 -0.310 1.188
C4 -3.009 -1.058 0.077
C5 -1.793 -1.816 0.491
C6 -0.570 -1.697 -0.033
C7 -0.126 -0.778 -1.134
C8 0.998 0.114 -0.665
C9 2.323 -0.173 -0.987
C10 3.357 0.635 -0.522
C11 3.073 1.741 0.269
C12 1.752 2.035 0.595
C13 0.722 1.225 0.133
H14 -2.820 -0.372 -0.745
H15 -3.817 -1.728 -0.208
H16 -1.943 -2.515 1.304
H17 0.218 -2.313 0.387
H18 0.222 -1.377 -1.978
H19 -0.952 -0.167 -1.493
H20 2.547 -1.030 -1.609
H21 4.380 0.402 -0.781
H22 3.874 2.372 0.629
H23 1.523 2.895 1.208
H24 -0.304 1.449 0.394

**C#C[C@@H](CO)OC(C)=O**

Bonds of each atom but hydrogen, with their lengths:
C1: C2 1.203, H10 1.062
C2: C1 1.203, C3 1.462
C3: C2 1.462, C4 1.520, O6 1.440, H11 1.088
C4: C3 1.520, O5 1.408, H12 1.092, H13 1.088
O5: C4 1.408, H14 0.959
O6: C3 1.440, C7 1.357
C7: O6 1.357, C8 1.499, O9 1.199
C8: C7 1.499, H15 1.084, H16 1.089, H17 1.087
O9: C7 1.199

Angles: C1–C2–C3 177°, C2–C3–C4 111°, C2–C3–O6 111°, C4–C3–O6 105°, C3–C4–O5 111°, C3–O6–C7 115°, O6–C7–C8 111°, O6–C7–O9 123°, C8–C7–O9 126°

atom x y z
C1 1.818 -2.177 1.027
C2 1.410 -1.171 0.508
C3 0.934 0.025 -0.185
C4 1.261 -0.030 -1.668
O5 0.849 1.144 -2.327
O6 -0.501 0.122 -0.112
C7 -0.993 0.609 1.055
C8 -2.492 0.623 1.031
O9 -0.299 0.966 1.965
H10 2.173 -3.056 1.506
H11 1.365 0.918 0.263
H12 0.802 -0.922 -2.100
H13 2.340 -0.104 -1.786
H14 -0.104 1.202 -2.239
H15 -2.859 1.106 1.929
H16 -2.858 -0.401 0.983
H17 -2.848 1.146 0.147

**CC(C)/C=C/C(C=O)C=O**

Bonds of each atom but hydrogen, with their lengths:
C1: C2 1.528, H11 1.092, H12 1.089, H13 1.089
C2: C1 1.528, C3 1.527, C4 1.498, H14 1.093
C3: C2 1.527, H15 1.091, H16 1.089, H17 1.090
C4: C2 1.498, C5 1.334, H18 1.089
C5: C4 1.334, C6 1.509, H19 1.084
C6: C5 1.509, C7 1.511, C9 1.517, H20 1.093
C7: C6 1.511, O8 1.207, H21 1.105
O8: C7 1.207
C9: C6 1.517, O10 1.205, H22 1.102
O10: C9 1.205

Angles: C1–C2–C3 111°, C1–C2–C4 110°, C3–C2–C4 110°, C2–C4–C5 125°, C4–C5–C6 124°, C5–C6–C7 110°, C5–C6–C9 109°, C7–C6–C9 111°, C6–C7–O8 124°, C6–C9–O10 123°

atom x y z
C1 -1.420 2.274 0.200
C2 -0.733 1.287 -0.742
C3 -1.728 0.739 -1.763
C4 -0.123 0.162 0.037
C5 1.184 -0.098 0.101
C6 1.773 -1.268 0.850
C7 0.911 -1.622 2.039
O8 0.351 -2.682 2.179
C9 1.909 -2.445 -0.097
O10 2.971 -2.878 -0.468
H11 -2.206 1.774 0.769
H12 -0.711 2.703 0.906
H13 -1.880 3.084 -0.365
H14 0.069 1.806 -1.273
H15 -2.534 0.203 -1.259
H16 -2.174 1.549 -2.339
H17 -1.246 0.049 -2.455
H18 -0.825 -0.470 0.578
H19 1.883 0.522 -0.448
H20 2.769 -1.009 1.217
H21 0.810 -0.820 2.792
H22 0.955 -2.860 -0.460

**C=C(C)/C=C/C(=O)CCC(=O)O**

Bonds of each atom but hydrogen, with their lengths:
C1: C2 1.342, H13 1.080, H14 1.080
C2: C1 1.342, C3 1.500, C4 1.459
C3: C2 1.500, H15 1.090, H16 1.090, H17 1.087
C4: C2 1.459, C5 1.344, H18 1.084
C5: C4 1.344, C6 1.474, H19 1.083
C6: C5 1.474, O7 1.218, C8 1.517
O7: C6 1.218
C8: C6 1.517, C9 1.513, H20 1.090, H21 1.093
C9: C8 1.513, C10 1.504, H22 1.091, H23 1.087
C10: C9 1.504, O11 1.203, O12 1.347
O11: C10 1.203
O12: C10 1.347, H24 0.966

Angles: C1–C2–C3 122°, C1–C2–C4 119°, C3–C2–C4 119°, C2–C4–C5 125°, C4–C5–C6 124°, C5–C6–O7 120°, C5–C6–C8 119°, O7–C6–C8 121°, C6–C8–C9 111°, C8–C9–C10 111°, C9–C10–O11 125°, C9–C10–O12 112°, O11–C10–O12 123°

atom x y z
C1 1.519 0.589 -3.443
C2 1.564 -0.242 -2.390
C3 2.340 -1.525 -2.421
C4 0.831 0.109 -1.178
C5 0.809 -0.627 -0.054
C6 0.064 -0.261 1.164
O7 0.116 -0.978 2.147
C8 -0.747 1.021 1.183
C9 -1.556 1.145 2.456
C10 -2.650 0.114 2.510
O11 -3.052 -0.525 1.573
O12 -3.173 0.005 3.746
H13 2.046 0.364 -4.359
H14 0.951 1.507 -3.403
H15 1.685 -2.378 -2.243
H16 3.106 -1.536 -1.645
H17 2.824 -1.656 -3.386
H18 0.272 1.037 -1.220
H19 1.355 -1.559 0.021
H20 -1.405 1.039 0.314
H21 -0.058 1.864 1.086
H22 -2.035 2.124 2.515
H23 -0.934 1.031 3.340
H24 -3.871 -0.660 3.684

**[N-]=[N+]=NC(=O)[C@@H]1CCC[C@H](CN)C1**

Bonds of each atom but hydrogen, with their lengths:
N1: N2 1.124
N2: N1 1.124, N3 1.249
N3: N2 1.249, C4 1.431
C4: N3 1.431, O5 1.207, C6 1.505
O5: C4 1.207
C6: C4 1.505, C7 1.535, C13 1.522, H14 1.095
C7: C6 1.535, C8 1.524, H15 1.090, H16 1.095
C8: C7 1.524, C9 1.523, H17 1.091, H18 1.093
C9: C8 1.523, C10 1.525, H19 1.089, H20 1.096
C10: C9 1.525, C11 1.522, C13 1.525, H21 1.099
C11: C10 1.522, N12 1.463, H22 1.098, H23 1.092
N12: C11 1.463, H24 1.012, H25 1.011
C13: C6 1.522, C10 1.525, H26 1.094, H27 1.092

Angles: N1–N2–N3 176°, N2–N3–C4 112°, N3–C4–O5 123°, N3–C4–C6 111°, O5–C4–C6 126°, C4–C6–C7 110°, C4–C6–C13 111°, C7–C6–C13 111°, C6–C7–C8 110°, C7–C8–C9 111°, C8–C9–C10 111°, C9–C10–C11 112°, C9–C10–C13 110°, C11–C10–C13 110°, C10–C11–N12 111°, C6–C13–C10 111°

atom x y z
N1 -1.893 -0.359 -5.547
N2 -1.857 -0.338 -4.424
N3 -1.915 -0.313 -3.177
C4 -0.614 -0.321 -2.581
O5 0.403 -0.375 -3.228
C6 -0.702 -0.227 -1.082
C7 -1.193 1.170 -0.678
C8 -1.271 1.286 0.840
C9 0.065 0.952 1.491
C10 0.551 -0.437 1.089
C11 1.895 -0.772 1.720
N12 1.794 -0.817 3.179
C13 0.634 -0.552 -0.429
H14 -1.459 -0.951 -0.763
H15 -2.162 1.369 -1.135
H16 -0.487 1.912 -1.066
H17 -1.585 2.294 1.115
H18 -2.039 0.603 1.213
H19 0.000 1.018 2.576
H20 0.815 1.684 1.171
H21 -0.181 -1.173 1.449
H22 2.271 -1.706 1.283
H23 2.609 0.012 1.459
H24 1.261 -1.630 3.461
H25 2.711 -0.918 3.593
H26 1.389 0.143 -0.808
H27 0.959 -1.552 -0.723

**CN(C)[C@@H]1C[C@H]1c1ccncc1**

Bonds of each atom but hydrogen, with their lengths:
C1: N2 1.453, H13 1.090, H14 1.088, H15 1.100
N2: C1 1.453, C3 1.453, C4 1.431
C3: N2 1.453, H16 1.088, H17 1.088, H18 1.101
C4: N2 1.431, C5 1.498, C6 1.496, H19 1.093
C5: C4 1.498, C6 1.509, H20 1.081, H21 1.080
C6: C4 1.496, C5 1.509, C7 1.488, H22 1.083
C7: C6 1.488, C8 1.393, C12 1.391
C8: C7 1.393, C9 1.389, H23 1.081
C9: C8 1.389, N10 1.336, H24 1.083
N10: C9 1.336, C11 1.335
C11: N10 1.335, C12 1.390, H25 1.082
C12: C7 1.391, C11 1.390, H26 1.082

Angles: C1–N2–C3 111°, C1–N2–C4 111°, C3–N2–C4 111°, N2–C4–C5 118°, N2–C4–C6 118°, C5–C4–C6 61°, C4–C5–C6 60°, C4–C6–C5 60°, C4–C6–C7 120°, C5–C6–C7 120°, C6–C7–C8 121°, C6–C7–C12 122°, C8–C7–C12 117°, C7–C8–C9 119°, C8–C9–N10 124°, C9–N10–C11 117°, N10–C11–C12 124°, C7–C12–C11 119°

atom x y z
C1 2.557 1.027 -0.137
N2 1.422 1.682 0.490
C3 1.389 3.095 0.151
C4 0.199 1.045 0.107
C5 -0.961 1.125 1.052
C6 -0.221 -0.176 0.863
C7 -0.867 -1.314 0.155
C8 -0.237 -1.954 -0.910
C9 -0.866 -3.028 -1.527
N10 -2.062 -3.499 -1.163
C11 -2.661 -2.881 -0.142
C12 -2.113 -1.799 0.538
H13 3.480 1.504 0.191
H14 2.582 -0.019 0.160
H15 2.514 1.078 -1.235
H16 0.550 3.570 0.656
H17 2.310 3.571 0.482
H18 1.282 3.261 -0.932
H19 -0.040 1.057 -0.959
H20 -1.952 1.202 0.628
H21 -0.798 1.658 1.977
H22 0.443 -0.449 1.674
H23 0.728 -1.615 -1.259
H24 -0.391 -3.532 -2.359
H25 -3.630 -3.268 0.143
H26 -2.655 -1.338 1.353

**c1ccc(CCSCC2CCC2)cc1**

Bonds of each atom but hydrogen, with their lengths:
C1: C2 1.391, C14 1.392, H15 1.080
C2: C1 1.391, C3 1.392, H16 1.080
C3: C2 1.392, C4 1.394, H17 1.081
C4: C3 1.394, C5 1.503, C13 1.396
C5: C4 1.503, C6 1.531, H18 1.093, H19 1.090
C6: C5 1.531, S7 1.811, H20 1.090, H21 1.090
S7: C6 1.811, C8 1.814
C8: S7 1.814, C9 1.510, H22 1.091, H23 1.091
C9: C8 1.510, C10 1.546, C12 1.546, H24 1.092
C10: C9 1.546, C11 1.545, H25 1.091, H26 1.087
C11: C10 1.545, C12 1.545, H27 1.088, H28 1.089
C12: C9 1.546, C11 1.545, H29 1.090, H30 1.088
C13: C4 1.396, C14 1.390, H31 1.083
C14: C1 1.392, C13 1.390, H32 1.081

Angles: C2–C1–C14 120°, C1–C2–C3 120°, C2–C3–C4 121°, C3–C4–C5 121°, C3–C4–C13 119°, C5–C4–C13 120°, C4–C5–C6 113°, C5–C6–S7 115°, C6–S7–C8 101°, S7–C8–C9 109°, C8–C9–C10 119°, C8–C9–C12 118°, C10–C9–C12 88°, C9–C10–C11 88°, C10–C11–C12 88°, C9–C12–C11 88°, C4–C13–C14 121°, C1–C14–C13 120°

atom x y z
C1 0.757 -0.703 -2.797
C2 0.603 -1.684 -1.823
C3 -0.584 -1.773 -1.102
C4 -1.631 -0.885 -1.342
C5 -2.876 -0.912 -0.500
C6 -2.877 0.159 0.594
S7 -1.548 -0.004 1.813
C8 -0.261 1.030 1.062
C9 0.993 0.948 1.899
C10 1.784 -0.380 1.920
C11 3.086 0.451 1.909
C12 2.266 1.637 1.355
C13 -1.472 0.086 -2.332
C14 -0.288 0.180 -3.055
H15 1.677 -0.633 -3.358
H16 1.406 -2.378 -1.623
H17 -0.695 -2.525 -0.333
H18 -3.752 -0.752 -1.134
H19 -2.983 -1.891 -0.034
H20 -2.815 1.157 0.160
H21 -3.809 0.104 1.157
H22 -0.053 0.676 0.051
H23 -0.625 2.057 1.008
H24 0.794 1.281 2.920
H25 1.645 -0.912 0.978
H26 1.613 -1.065 2.747
H27 3.919 0.087 1.312
H28 3.434 0.653 2.921
H29 2.261 1.635 0.265
H30 2.497 2.639 1.712
H31 -2.280 0.779 -2.532
H32 -0.181 0.939 -3.817